## Calculated conformers (gas phase, atoms numbered as in the SMILES, hydrogens last, ±0.1 kcal/mol)

### C#C[C@@H](Cc1cccc2c1CCCC2)[C@H](C#N)C1(N)CCCC1

conformer: shape, ΔE (kcal/mol)
1: C2-C3-C4-C5 -168°; C3-C4-C5-C6 -110°; C2-C3-C15-C16 -95°; C3-C15-C18-N19 71°; C15-C18-N19-H40 58°, 0.00
2: C2-C3-C4-C5 -160°; C3-C4-C5-C6 56°; C2-C3-C15-C16 -77°; C3-C15-C18-N19 77°; C15-C18-N19-H40 -64°, 0.60
3: C2-C3-C4-C5 -63°; C3-C4-C5-C6 101°; C2-C3-C15-C16 -72°; C3-C15-C18-N19 -51°; C15-C18-N19-H40 91°, 1.22
4: C2-C3-C4-C5 -60°; C3-C4-C5-C6 -70°; C2-C3-C15-C16 179°; C3-C15-C18-N19 43°; C15-C18-N19-H40 156°, 1.69
5: C2-C3-C4-C5 -164°; C3-C4-C5-C6 56°; C2-C3-C15-C16 -77°; C3-C15-C18-N19 -44°; C15-C18-N19-H40 -50°, 1.70

### Cc1c[nH]c(OCc2cc(S(N)(=O)=O)n(B(O)O)n2)n1

1: N4-C5-O6-C7 179°; C5-O6-C7-C8 173°; O6-C7-C8-C9 -60°; C9-C10-S11-N12 -109°; C10-S11-N12-H29 102°; hydrogen bond O17-H···O14 1.82 Å; hydrogen bond O18-H···N19 2.17 Å, 0.00
2: N4-C5-O6-C7 178°; C5-O6-C7-C8 -82°; O6-C7-C8-C9 74°; C9-C10-S11-N12 21°; C10-S11-N12-H29 66°; hydrogen bond O17-H···O14 1.84 Å; hydrogen bond O18-H···N19 2.15 Å, 0.00
3: N4-C5-O6-C7 -179°; C5-O6-C7-C8 -175°; O6-C7-C8-C9 49°; C9-C10-S11-N12 114°; C10-S11-N12-H29 70°; hydrogen bond O18-H···O13 1.79 Å, 2.49
4: N4-C5-O6-C7 -177°; C5-O6-C7-C8 -177°; O6-C7-C8-C9 64°; C9-C10-S11-N12 115°; C10-S11-N12-H29 -97°; hydrogen bond O18-H···O13 1.80 Å, 3.05
5: N4-C5-O6-C7 179°; C5-O6-C7-C8 84°; O6-C7-C8-C9 -72°; C9-C10-S11-N12 -8°; C10-S11-N12-H29 71°, 9.94

### C=COB(O)[C@@H]1CCC[C@@H]2Cc3ccncc3N[C@@]21NC

1: C1-C2-O3-B4 180°; C2-O3-B4-O5 -4°; O3-B4-O5-H25 179°; O3-B4-C6-C7 72°; N18-C19-N20-C21 -51°; B4 on C6 equatorial; C11 on C10 equatorial; N18 on C19 axial; N20 on C19 equatorial, 0.00
2: C1-C2-O3-B4 162°; C2-O3-B4-O5 173°; O3-B4-O5-H25 -2°; O3-B4-C6-C7 -106°; N18-C19-N20-C21 -51°; B4 on C6 equatorial; C11 on C10 equatorial; N18 on C19 axial; N20 on C19 equatorial; hydrogen bond N18-H···O5 2.12 Å, 0.79
3: C1-C2-O3-B4 -179°; C2-O3-B4-O5 -4°; O3-B4-O5-H25 178°; O3-B4-C6-C7 71°; N18-C19-N20-C21 28°; B4 on C6 equatorial; C11 on C10 equatorial; N18 on C19 axial; N20 on C19 equatorial, 1.69
4: C1-C2-O3-B4 -63°; C2-O3-B4-O5 0°; O3-B4-O5-H25 1°; O3-B4-C6-C7 77°; N18-C19-N20-C21 -174°; B4 on C6 equatorial; C11 on C10 equatorial; N18 on C19 axial; N20 on C19 equatorial, 2.57

### C=COB(O)[C@@H]1CCC[C@@H]2Cc3ccncc3N[C@]21NC

1: C1-C2-O3-B4 178°; C2-O3-B4-O5 -3°; O3-B4-O5-H25 176°; O3-B4-C6-C7 -86°; N18-C19-N20-C21 -40°; B4 on C6 equatorial; C11 on C10 equatorial; N18 on C19 equatorial; N20 on C19 axial; hydrogen bond O5-H···N20 1.83 Å, 0.00
2: C1-C2-O3-B4 63°; C2-O3-B4-O5 -1°; O3-B4-O5-H25 -1°; O3-B4-C6-C7 -4°; N18-C19-N20-C21 59°; B4 on C6 equatorial; C11 on C10 equatorial; N18 on C19 equatorial; N20 on C19 axial; hydrogen bond N18-H···O5 2.07 Å, 2.37
3: C1-C2-O3-B4 175°; C2-O3-B4-O5 3°; O3-B4-O5-H25 -180°; O3-B4-C6-C7 179°; N18-C19-N20-C21 62°; B4 on C6 equatorial; C11 on C10 equatorial; N18 on C19 equatorial; N20 on C19 axial, 2.38
4: C1-C2-O3-B4 44°; C2-O3-B4-O5 7°; O3-B4-O5-H25 178°; O3-B4-C6-C7 -178°; N18-C19-N20-C21 53°; B4 on C6 equatorial; C11 on C10 equatorial; N18 on C19 equatorial; N20 on C19 axial, 3.13
5: C1-C2-O3-B4 -26°; C2-O3-B4-O5 -4°; O3-B4-O5-H25 -174°; O3-B4-C6-C7 19°; N18-C19-N20-C21 47°; B4 on C6 equatorial; C11 on C10 equatorial; N18 on C19 equatorial; N20 on C19 axial, 5.92

### C=COB(O)[C@@H]1CCC[C@H]2Cc3ccncc3N[C@@]21NC

1: C1-C2-O3-B4 178°; C2-O3-B4-O5 2°; O3-B4-O5-H25 179°; O3-B4-C6-C7 -177°; N18-C19-N20-C21 -60°; B4 on C6 axial; C11 on C10 equatorial; N18 on C19 equatorial; N20 on C19 axial, 0.00
2: C1-C2-O3-B4 -29°; C2-O3-B4-O5 -1°; O3-B4-O5-H25 -176°; O3-B4-C6-C7 -34°; N18-C19-N20-C21 26°; B4 on C6 axial; C11 on C10 equatorial; N18 on C19 equatorial; N20 on C19 axial, 0.03
3: C1-C2-O3-B4 179°; C2-O3-B4-O5 -5°; O3-B4-O5-H25 -178°; O3-B4-C6-C7 60°; N18-C19-N20-C21 43°; B4 on C6 axial; C11 on C10 equatorial; N18 on C19 equatorial; N20 on C19 axial, 3.42
4: C1-C2-O3-B4 177°; C2-O3-B4-O5 7°; O3-B4-O5-H25 178°; O3-B4-C6-C7 -148°; N18-C19-N20-C21 38°, 5.83
5: C1-C2-O3-B4 -179°; C2-O3-B4-O5 -5°; O3-B4-O5-H25 -176°; O3-B4-C6-C7 55°; N18-C19-N20-C21 -144°; B4 on C6 axial; C11 on C10 equatorial; N18 on C19 equatorial; N20 on C19 axial, 5.88

### C=COB(O)[C@@H]1CCC[C@H]2Cc3ccncc3N[C@]21NC

1: C1-C2-O3-B4 179°; C2-O3-B4-O5 1°; O3-B4-O5-H25 178°; O3-B4-C6-C7 -123°; N18-C19-N20-C21 60°; B4 on C6 axial; C11 on C10 equatorial; N18 on C19 axial; N20 on C19 equatorial, 0.00
2: C1-C2-O3-B4 -180°; C2-O3-B4-O5 -2°; O3-B4-O5-H25 179°; O3-B4-C6-C7 104°; N18-C19-N20-C21 -34°; B4 on C6 axial; C11 on C10 equatorial; N18 on C19 axial; N20 on C19 equatorial, 0.11
3: C1-C2-O3-B4 172°; C2-O3-B4-O5 178°; O3-B4-O5-H25 -2°; O3-B4-C6-C7 -72°; N18-C19-N20-C21 -33°; B4 on C6 axial; C11 on C10 equatorial; N18 on C19 axial; N20 on C19 equatorial, 0.38
4: C1-C2-O3-B4 63°; C2-O3-B4-O5 0°; O3-B4-O5-H25 -2°; O3-B4-C6-C7 72°; N18-C19-N20-C21 -172°; B4 on C6 axial; C11 on C10 equatorial; N18 on C19 axial; N20 on C19 equatorial, 1.57
5: C1-C2-O3-B4 -177°; C2-O3-B4-O5 -1°; O3-B4-O5-H25 -180°; O3-B4-C6-C7 109°; N18-C19-N20-C21 -50°, 1.67